Electron affinities of radicals (computed, gas phase, 298.15 K, from a machine-learned potential, ±0.02 eV)

radical: anion, electron affinity (eV)
CCC=N[CH]C(N)=O: CCC=N[CH-]C(N)=O, 1.595
CCC=NCC([NH])=O: CCC=NCC([NH-])=O, 2.964